Computed geometry (isolated molecules, Å, at the energy minimum):

28
C9H17NSi
H -3.070 -1.725 3.037
C 1.441 2.294 -1.315
C 2.630 1.487 -1.175
H -4.120 -1.436 -0.334
C -1.470 0.424 0.071
H -2.818 -2.280 -1.170
C -2.741 -0.807 2.546
H 5.009 0.389 -0.974
Si -1.972 -1.170 0.880
H 1.585 3.265 -1.777
C 0.186 1.966 -0.932
C -0.208 0.722 -0.302
H -0.607 2.685 -1.105
H -0.005 -2.499 0.144
H 5.850 1.724 -1.520
C -0.467 -2.256 1.102
H 0.574 -0.010 -0.126
H 3.921 2.901 -2.053
H -0.748 -3.195 1.582
H -3.546 -2.988 0.274
N 5.005 1.187 -1.587
C -3.230 -2.050 -0.187
H 0.284 -1.774 1.729
H 2.556 0.503 -0.728
C 3.831 1.922 -1.599
H -3.611 -0.156 2.440
H -2.226 1.185 -0.123
H -2.030 -0.307 3.205
SMILES: C[Si](C)(C)/C=C/C=C\C=C\N